Geometry (computed, gas phase, Å, at the energy minimum):

47
C17H30
C -2.034 -1.414 0.517
H 1.020 0.115 4.636
C 0.025 1.700 -4.421
H -1.653 -2.426 0.356
H -0.654 -0.347 -4.105
H -2.035 1.470 -2.528
C 0.129 0.319 -3.734
H 3.241 0.005 3.533
H 0.970 2.006 -4.865
H 1.337 -1.548 -1.270
C 2.327 -0.235 2.986
H -0.847 0.510 2.775
H -3.007 -1.350 0.030
C -0.421 2.679 -3.318
C 0.062 -0.414 1.040
H -1.099 2.286 -1.275
H -0.708 1.670 -5.226
H 0.019 -2.697 -1.049
C 1.869 1.009 2.220
H 2.737 1.613 1.948
H -2.314 -1.980 2.614
H 0.604 -1.361 0.934
H 0.259 -2.311 2.960
C -0.103 0.567 -2.233
H 0.550 1.645 0.648
C -1.027 1.786 -2.239
C 1.294 -0.731 3.998
C 0.344 -1.831 -1.624
H 0.441 -2.142 -2.663
C 1.071 0.729 0.944
H -1.521 0.585 0.013
H 2.590 -1.036 2.288
H -2.879 -0.370 2.211
H 1.773 0.504 0.138
H -1.559 -0.946 -2.014
C -2.091 -1.098 2.013
H 1.760 -1.470 4.655
H -0.660 -1.556 4.245
H 1.082 -0.168 -3.931
H 0.849 0.873 -1.786
C 0.023 -1.344 3.418
C -1.036 -0.397 -0.034
H 1.275 1.627 2.899
H -1.109 3.440 -3.682
C -0.633 -0.664 -1.494
C -0.707 -0.500 2.376
H 0.447 3.196 -2.904
SMILES: C[C@H](C1CCCC1)[C@H]1CC[C@H]2CCCCC[C@@H]21

47
C17H30
H 0.784 0.691 2.794
H -0.310 1.925 -3.903
H 1.555 -1.384 -0.874
H 3.396 -1.897 4.401
C -1.533 0.174 -4.231
C 1.171 -0.253 2.410
H -1.220 0.011 -5.265
C 1.530 -1.485 0.210
H 0.836 -2.293 0.449
H 3.252 -0.881 2.210
C -1.752 2.126 -0.004
C 2.462 -1.399 4.142
H -2.678 1.545 0.044
C -0.279 0.274 0.394
C -0.770 -0.796 -3.337
C -1.979 2.033 -2.536
H -0.313 -1.021 3.807
H -2.894 1.452 -2.382
H 3.051 0.519 3.245
H -0.256 2.607 -1.437
C -1.056 1.864 -1.338
H 0.305 -0.655 -3.485
H -2.599 -0.070 -4.189
C 1.105 -0.177 0.876
H -1.180 1.468 2.009
H 1.786 -3.021 2.900
C -0.756 1.595 1.014
H -2.290 3.080 -2.561
C -1.065 -0.690 -1.841
C -0.371 0.483 -1.146
H 2.524 -1.796 0.529
C 2.604 -0.434 2.964
H -0.726 -1.610 -1.362
H -0.289 -1.914 2.301
H -2.146 -0.644 -1.667
C 0.346 -1.412 3.030
H -1.005 -0.503 0.664
H -1.850 2.237 -4.672
H 2.112 -0.864 5.027
C 1.374 -2.354 3.661
H 0.088 2.288 1.098
H 0.955 -2.974 4.454
C -1.370 1.651 -3.886
H 1.814 0.603 0.565
H -0.995 -1.811 -3.671
H 0.644 0.539 -1.551
H -2.012 3.175 0.138
SMILES: C[C@H](C1CCCC1)[C@H]1CC[C@@H]2CCCCC[C@@H]21

40
C14H18F5N3
H -0.125 0.021 3.059
C 1.891 -2.249 0.210
C -3.414 -0.212 -3.712
H 2.026 0.349 -1.233
C 2.803 0.409 1.470
C 0.674 0.637 2.649
H 0.418 0.144 -1.884
C 0.324 1.842 0.499
H -4.142 1.980 -1.680
H 1.218 2.368 0.174
C -3.389 1.230 -1.526
F -3.259 0.817 -4.587
C -2.964 0.190 -2.357
F 3.525 0.089 0.389
H 2.969 -2.122 0.142
C 1.403 -1.641 1.538
H -0.929 2.076 2.266
H 0.648 2.819 2.429
H -2.863 -1.073 -4.085
H -0.907 -1.374 0.379
N -2.683 1.174 -0.398
C 1.349 -0.110 1.478
C 1.071 -0.141 -1.059
F 3.463 -0.104 2.523
H 1.815 -1.972 -1.922
H 1.714 -3.325 0.238
H 0.406 -2.007 1.783
H -0.519 2.257 -0.050
N -1.874 0.137 -0.577
N -2.005 -0.493 -1.732
C 0.481 0.338 0.263
C 1.231 -1.671 -1.053
C 0.127 1.953 2.030
H -1.376 -0.004 1.385
F 2.897 1.741 1.595
H 1.370 0.823 3.464
H 0.246 -2.119 -1.191
F -4.739 -0.513 -3.704
H 2.049 -1.971 2.351
C -0.930 -0.292 0.439
SMILES: FC(F)c1cnn(C[C@]23CCCC[C@]2(C(F)(F)F)CCC3)n1

40
C14H18F5N3
F 0.280 -0.895 -6.065
H -2.423 1.732 -0.611
C 1.256 -0.077 -0.517
H 0.287 -3.036 -3.723
F 2.373 -0.754 2.484
C 0.122 -1.742 1.064
N 0.436 0.094 -2.792
H -0.390 0.740 -5.137
C 0.188 -0.288 0.566
H -0.498 -2.342 0.400
C -1.208 0.079 0.027
N 0.871 -1.960 -2.012
H 0.863 2.521 1.075
H -1.470 -2.033 2.536
H 2.196 -0.540 -0.226
H -1.378 -0.485 -0.892
C 0.461 0.552 1.858
C -1.426 1.567 -0.199
C 0.126 -0.795 -3.737
C 0.115 2.046 1.714
F 2.071 1.113 3.502
H -1.954 -0.281 0.740
F 2.764 1.103 1.472
C -1.261 2.309 1.117
F -1.707 -0.755 -5.186
C -0.389 -0.182 2.915
C -0.419 -0.342 -5.040
C -0.447 -1.665 2.495
H -2.044 1.992 1.811
H 0.141 -2.283 3.170
H -0.716 1.945 -0.938
C 1.917 0.497 2.321
H -1.384 3.383 0.979
H 0.018 -0.044 3.914
N 0.876 -0.653 -1.795
H 0.199 2.518 2.693
H 1.430 0.976 -0.717
C 0.397 -2.076 -3.252
H 1.112 -2.193 1.064
H -1.386 0.254 2.922
SMILES: FC(F)c1cnn(C[C@]23CCCC[C@@]2(C(F)(F)F)CCC3)n1

30
C13H12F3NO
C 0.045 1.968 0.519
H -1.317 4.149 0.284
H 2.780 -3.054 -0.497
H -1.213 -0.616 1.095
H 1.930 1.355 1.066
C -0.345 -1.140 0.725
C -1.515 0.916 -1.274
H -1.323 -3.048 0.718
F 1.811 -5.254 -0.263
C -0.408 -2.509 0.518
H -0.209 5.259 1.019
N -0.483 4.316 0.812
F 0.000 -4.910 -1.374
C 0.715 -3.195 0.065
O 1.575 3.598 1.387
C 1.967 -1.148 0.064
H -0.638 0.458 -1.704
C 1.906 -2.516 -0.161
C -1.642 2.404 -1.398
F -0.098 -5.296 0.738
H -2.128 1.776 0.656
C 0.471 3.355 0.934
C -1.313 1.774 -0.059
C 0.966 1.008 0.708
H -2.627 2.826 -1.533
H -2.414 0.320 -1.326
H 2.897 -0.619 -0.094
H -0.843 2.926 -1.904
C 0.613 -4.666 -0.205
C 0.840 -0.436 0.485
SMILES: NC(=O)/C(=C/c1ccc(C(F)(F)F)cc1)C1CC1

37
C15H21N
C 1.842 0.091 0.714
H -0.861 4.150 2.081
H 0.596 0.470 -1.667
H 0.086 -4.132 -1.613
H -1.267 -1.262 2.158
H -0.958 2.963 -2.339
C -0.972 -1.887 1.324
H 1.441 4.574 -1.904
C -0.219 -3.505 -0.784
H -2.081 -3.580 2.027
H 3.471 0.649 1.930
N 0.455 4.465 -2.106
H -2.535 -5.459 -0.442
H 0.889 3.893 1.541
C -1.431 -3.198 1.251
C -0.134 -1.362 0.344
H 0.896 -1.824 -1.489
C -0.587 2.982 0.346
H -1.757 -5.858 1.084
C 0.239 -2.195 -0.712
C -1.065 -4.028 0.194
H -1.654 2.818 0.213
H 2.473 -0.395 -0.025
H -0.140 0.534 1.290
H -0.038 4.978 -1.385
H 1.341 2.511 -0.392
C 0.091 3.057 -2.047
C -0.167 3.716 1.376
C 2.401 0.661 1.780
H 1.796 1.151 2.532
C 0.298 2.364 -0.691
C -1.587 -5.433 0.096
C 0.023 0.865 -0.823
C 0.364 0.063 0.443
H -1.033 0.710 -1.063
H -0.888 -6.076 -0.436
H 0.673 2.527 -2.803
SMILES: C=C[C@H](CN)C[C@H](C=C)c1ccc(C)cc1